**Computed tautomers (gas phase, 298.15 K, ±0.5 kcal/mol)**

| tautomer A | tautomer B | ΔH (A to B) (kcal/mol) | ΔG (A to B) (kcal/mol) |
| --- | --- | --- | --- |
| COCC(=O)N(C)C=CO | COCC(=O)N(C)CC=O | -5.5 | -6.1 |
| COC=C(O)N(C)CC=O | COCC(=O)N(C)CC=O | -23.0 | -23.1 |
| COC=C(O)N(C)C=CO | COCC(=O)N(C)CC=O | -30.7 | -30.9 |
| COC=C(O)N(C)CCO | COCC(=O)N(C)CCO | -23.2 | -23.2 |
| COC=C(O)N(C)CN(C)C | COCC(=O)N(C)CN(C)C | -21.3 | -21.4 |
| COC=C(O)N(C)CNC(C)=O | COCC(=O)N(C)CNC(C)=O | -21.7 | -22.2 |
| C=C(O)NCN(C)C(=O)COC | COCC(=O)N(C)CNC(C)=O | -25.2 | -27.0 |
| COC=C(O)N(C)CN=C(C)O | COCC(=O)N(C)CNC(C)=O | -34.6 | -36.0 |
| COCC(=O)N(C)CN=C(C)O | COCC(=O)N(C)CNC(C)=O | -10.8 | -12.4 |
| COC=C(O)N(C)CSC | COCC(=O)N(C)CSC | -21.2 | -21.7 |
| COCC(=O)N(C)C=[N+]([O-])O | COCC(=O)N(C)C[N+](=O)[O-] | -15.1 | -14.3 |
| COC=C(O)N(C)C=[N+]([O-])O | COCC(=O)N(C)C[N+](=O)[O-] | -34.5 | -34.2 |
| COC=C(O)N(C)C[N+](=O)[O-] | COCC(=O)N(C)C[N+](=O)[O-] | -20.3 | -20.3 |
| COC=C(O)N(C)Cc1ccccc1 | COCC(=O)N(C)Cc1ccccc1 | -21.5 | -22.1 |
| C=C(O)OC=C(O)N(C)CCOC | COCCN(C)C(=O)COC(C)=O | -52.9 | -54.9 |
| COCCN(C)C(O)=COC(C)=O | COCCN(C)C(=O)COC(C)=O | -23.8 | -24.4 |
| C=C(O)OCC(=O)N(C)CCOC | COCCN(C)C(=O)COC(C)=O | -27.3 | -27.5 |